Reaction enthalpies from bond strengths, computed (isolated molecules, 298.15 K, bond dissociation enthalpies in kJ/mol, from a machine-learned potential, ±2 kJ/mol)

CC(=O)N(C)Cc1ccco1 + BrBr -> CN(Cc1ccco1)C(=O)CBr + Br: ΔH -32.2 kJ/mol
  broken: C-H in CC(=O)N(C)Cc1ccco1 413.9, Br-Br in BrBr 192.5
  formed: C-Br in CN(Cc1ccco1)C(=O)CBr 273.9, H-Br in Br 364.7